## Calculated bond strengths of CCCC(C)OOC (isolated molecules, 298.15 K, some bonds left out, ±1.9 kJ/mol)

bond  radicals formed                        bond dissociation enthalpy (kJ/mol)
O-O   CCCC(C)[O] + methoxy radical, C[O]     165.3
C-O   CCCC(C)O[O] + methyl radical, [CH3]    276.2
C-O   C[CH]CCC + CO[O]                       294.0
C-C   methyl radical, [CH3] + [CH2]CC(C)OOC  374.3
C-C   ethyl radical, [CH2]C + [CH2]C(C)OOC   375.7
C-H   C[CH]CC(C)OOC + hydrogen atom, [H]     414.3
C-H   CC[CH]C(C)OOC + hydrogen atom, [H]     417.0
C-H   [CH2]CCC(C)OOC + hydrogen atom, [H]    423.1
C-H   [CH2]C(CCC)OOC + hydrogen atom, [H]    431.5